Vibrations (computed, gas phase, harmonic)

C=C[C@@H](O/C=C/O)[C@H]1CO1, C7H10O3:

Frequencies (harmonic, cm-1): 52, 56, 91, 98, 142, 189, 255, 300, 323, 358, 387, 409, 501, 543, 621, 684, 812, 858, 870, 930, 953, 958, 991, 1003, 1018, 1099, 1117, 1150, 1153, 1161, 1186, 1194, 1277, 1279, 1292, 1323, 1328, 1358, 1400, 1447, 1450, 1533, 1696, 1734, 2996, 3113, 3146, 3157, 3165, 3170, 3210, 3230, 3259, 3826
Zero-point energy: 423.8 kJ/mol
Entropy at 298.15 K (vibrations below 60 cm^-1 counted as 60): 432.1 J/(mol K)
Rotational constants (GHz): 1.686, 0.866, 0.595

C=C[C@@H](O/C=C/O)OC(F)(F)F, C6H7F3O3:

Frequencies (harmonic, cm-1): 24, 43, 60, 87, 99, 162, 181, 226, 282, 306, 371, 400, 437, 479, 517, 553, 574, 614, 647, 690, 756, 813, 900, 936, 968, 987, 1012, 1025, 1053, 1123, 1129, 1184, 1210, 1274, 1279, 1306, 1321, 1326, 1381, 1394, 1422, 1456, 1701, 1735, 3101, 3164, 3174, 3186, 3228, 3261, 3828
Zero-point energy: 349.2 kJ/mol
Entropy at 298.15 K (vibrations below 60 cm^-1 counted as 60): 464.2 J/(mol K)
Rotational constants (GHz): 1.465, 0.525, 0.448

C=C[C@@H](O/C=C/O)[S@](C)=O, C6H10O3S:

Frequencies (harmonic, cm-1): 38, 70, 81, 103, 150, 188, 192, 229, 249, 313, 320, 346, 377, 416, 485, 513, 563, 671, 690, 784, 827, 943, 948, 960, 966, 988, 1008, 1019, 1092, 1118, 1157, 1185, 1233, 1279, 1318, 1322, 1330, 1367, 1395, 1448, 1457, 1465, 1689, 1730, 3020, 3054, 3161, 3163, 3168, 3175, 3187, 3227, 3259, 3824
Zero-point energy: 408.3 kJ/mol
Entropy at 298.15 K (vibrations below 60 cm^-1 counted as 60): 453.1 J/(mol K)
Rotational constants (GHz): 1.496, 0.757, 0.565

C=C[C@@H](O/C=C\O)[S@](C)=O, C6H10O3S:

Frequencies (harmonic, cm-1): 65, 74, 108, 159, 189, 209, 221, 252, 279, 299, 341, 380, 434, 476, 531, 675, 686, 748, 758, 778, 796, 914, 940, 954, 959, 968, 984, 1027, 1081, 1113, 1169, 1186, 1256, 1281, 1319, 1335, 1369, 1416, 1458, 1466, 1467, 1470, 1683, 1714, 3055, 3087, 3148, 3156, 3174, 3179, 3192, 3214, 3244, 3403
Zero-point energy: 411.7 kJ/mol
Entropy at 298.15 K (vibrations below 60 cm^-1 counted as 60): 433.0 J/(mol K)
Rotational constants (GHz): 1.556, 1.002, 0.765

C=C[C@@H](O/C=C/O)SC, C6H10O2S:

Frequencies (harmonic, cm-1): 47, 64, 85, 102, 134, 141, 215, 244, 286, 320, 376, 410, 489, 505, 580, 678, 728, 785, 817, 935, 949, 965, 983, 995, 1003, 1019, 1117, 1144, 1187, 1267, 1271, 1316, 1321, 1349, 1356, 1391, 1447, 1471, 1493, 1689, 1732, 3023, 3054, 3148, 3153, 3154, 3160, 3181, 3232, 3257, 3828
Zero-point energy: 398.3 kJ/mol
Entropy at 298.15 K (vibrations below 60 cm^-1 counted as 60): 440.1 J/(mol K)
Rotational constants (GHz): 2.030, 0.780, 0.634

C=C[C@@H](O/C=C\O)SC, C6H10O2S:

Frequencies (harmonic, cm-1): 34, 64, 84, 105, 130, 160, 205, 235, 271, 360, 450, 492, 565, 574, 601, 728, 750, 772, 787, 894, 947, 973, 983, 984, 1004, 1019, 1072, 1134, 1149, 1234, 1271, 1320, 1350, 1355, 1364, 1418, 1449, 1471, 1493, 1689, 1731, 3030, 3054, 3150, 3154, 3161, 3183, 3220, 3251, 3256, 3783
Zero-point energy: 400.2 kJ/mol
Entropy at 298.15 K (vibrations below 60 cm^-1 counted as 60): 434.7 J/(mol K)
Rotational constants (GHz): 2.007, 0.885, 0.705